## Computed enthalpies of isomers (isolated molecules, 298.15 K)

### C6H12N2OS (±1.9 kJ/mol)

isomer	relative enthalpy (kJ/mol)
CN(C)/C=C/C=N/[S@](C)=O	143.4
CS[C@](O)(C#N)CN(C)C	82.1
CSCN(C)/C=C/C(N)=O	0.0

### C17H23F2NOS3 (±1.4 kJ/mol)

isomer	relative enthalpy (kJ/mol)
COC(F)(F)[C@H]1C[C@H](C[C@@H]2CSCN2)S[C@@]1(C)Sc1ccccc1	6.8
COC(F)(F)[C@H]1C[C@@H](C[C@H]2CSCN2)S[C@@]1(C)Sc1ccccc1	3.4
COC(F)(F)[C@H]1C[C@H](C[C@H]2CSCN2)S[C@]1(C)Sc1ccccc1	1.9
COC(F)(F)[C@H]1C[C@H](C[C@@H]2CSCN2)S[C@]1(C)Sc1ccccc1	0.0

### C9H15Br (±0.8 kJ/mol)

isomer	relative enthalpy (kJ/mol)
Br[C@@H]1CC[C@H](C2CC2)CC1	1.0
Br[C@@H]1CC[C@@H](C2CC2)CC1	0.0

### C13H20N2O4S2 (±1.3 kJ/mol)

isomer	relative enthalpy (kJ/mol)
CC(C)[C@H]1CC[C@H]1NS(=O)(=O)c1ccccc1S(N)(=O)=O	10.6
CC(C)[C@H]1CC[C@@H]1NS(=O)(=O)c1ccccc1S(N)(=O)=O	0.0

### C13H20N2 (±1 kJ/mol)

isomer	relative enthalpy (kJ/mol)
CC(C)/C=C\N(C)Cc1ccc(N)cc1	15.9
CC(C)/C=C/N(C)Cc1ccc(N)cc1	0.0

### C10H9NO2 (±1 kJ/mol)

isomer	relative enthalpy (kJ/mol)
N#Cc1ccc(/C=C\C(O)O)cc1	7.8
N#Cc1ccc(/C=C/C(O)O)cc1	0.0

### C11H12N2 (±1 kJ/mol)

isomer	relative enthalpy (kJ/mol)
N#CC/C=C\c1cccc(CN)c1	7.9
N#CC/C=C/c1cccc(CN)c1	0.0

### C15H14F4S (±1.3 kJ/mol)

isomer	relative enthalpy (kJ/mol)
FC(F)c1ccccc1C#C[C@H]1SCCC[C@@H]1C(F)F	4.5
FC(F)c1ccccc1C#C[C@H]1SCCC[C@H]1C(F)F	0.0